**Calculated geometry (isolated molecules, Å, at the energy minimum)**

**NC(=O)[C@@H]1CN[C@@H]2C[C@H](NC(=O)c3cncnn3)CC[C@]2(N)NC1, C14H22N8O2**

Rotational constants (GHz): 0.596, 0.090, 0.086

46
NC(=O)[C@@H]1CN[C@@H]2C[C@H](NC(=O)c3cncnn3)CC[C@]2(N)NC1
H -0.34 1.32 -1.79
H 1.18 -3.17 0.51
H 4.18 -2.92 0.87
N 1.79 -2.91 3.13
H 3.72 -0.66 0.52
H 2.31 -0.18 -2.52
C -5.57 4.78 0.20
H -2.26 -0.84 -0.97
C 1.16 -1.11 -1.15
C -0.28 -1.65 -1.11
C -3.31 3.63 -0.33
H -0.47 -2.05 -0.11
C -1.32 -0.58 -1.46
H 1.48 -3.42 3.94
H 0.25 1.71 0.60
H 1.22 -2.18 2.73
N 1.33 -0.42 -2.42
N -4.54 5.62 -0.01
N -4.38 2.86 -0.11
C -2.00 2.96 -0.65
H 1.62 0.12 1.94
N 2.19 -2.15 -1.06
H -0.36 -2.50 -1.80
C 2.18 -3.08 0.07
C -3.39 5.02 -0.28
N 1.74 -0.62 1.26
H -0.53 0.18 1.01
C 1.33 -0.05 -0.03
N -5.54 3.45 0.17
H 2.47 -4.07 -0.28
H -1.51 -0.55 -2.53
C 3.12 -1.11 1.31
H 3.56 -0.83 2.27
O -1.00 3.63 -0.83
N -2.06 1.62 -0.70
C 0.02 0.71 0.23
H -2.95 1.19 -0.50
H 2.16 -2.68 -1.93
H 1.08 -1.03 -3.19
O 3.52 -4.34 2.81
H -2.51 5.63 -0.46
C -0.88 0.82 -0.99
H -6.53 5.22 0.43
H 2.09 0.65 -0.40
C 3.17 -2.63 1.16
C 2.86 -3.38 2.44

**NC(=O)[C@@H]1CN[C@H]2C[C@@H](NC(=O)c3cncnn3)CC[C@@]2(N)NC1, C14H22N8O2**

Rotational constants (GHz): 0.670, 0.091, 0.085

46
NC(=O)[C@@H]1CN[C@H]2C[C@@H](NC(=O)c3cncnn3)CC[C@@]2(N)NC1
H 0.19 -8.23 -1.16
H 2.41 1.60 -1.36
H -0.98 2.45 2.09
H -3.23 2.85 -0.79
C 1.73 -0.41 -0.90
O -1.41 4.59 1.27
C -0.15 -0.47 0.74
H 1.94 3.05 1.01
C -2.31 2.93 -0.21
N -3.61 4.73 0.79
N -1.16 1.57 1.63
C 0.57 -7.25 -0.91
H -0.57 3.95 -1.01
H 0.79 1.03 1.93
C 2.28 -5.92 -0.34
C 0.07 1.00 1.10
H -4.40 4.40 0.28
C 0.73 1.79 -0.05
C -1.12 3.02 -1.19
H 0.43 3.65 0.80
C 1.14 -1.14 0.30
C 1.37 -4.86 -0.34
N -0.33 -6.27 -0.92
H 1.87 -1.13 1.11
C -2.28 1.70 0.72
H 0.32 1.90 -2.03
C -2.38 4.16 0.66
H -1.52 3.07 -2.20
H 2.72 1.08 0.28
C 1.84 -3.47 0.00
H -0.56 -0.98 1.62
H -2.34 0.81 0.10
N 0.87 -2.54 -0.01
N -0.22 1.86 -1.17
N 1.17 3.13 0.35
H 1.03 -0.47 -1.73
O 3.01 -3.26 0.26
H -3.20 1.73 1.32
N 0.09 -5.04 -0.63
H 3.32 -5.74 -0.11
H -3.71 5.51 1.41
H -0.87 -0.54 -0.07
H 2.66 -0.89 -1.20
H -0.06 -2.84 -0.26
N 1.88 -7.14 -0.64
C 1.98 1.05 -0.53

**NC(=O)[C@@H]1CN[C@H]2C[C@@H](NC(=O)c3cncnn3)CC[C@]2(N)NC1, C14H22N8O2**

Rotational constants (GHz): 0.647, 0.103, 0.097

46
NC(=O)[C@@H]1CN[C@H]2C[C@@H](NC(=O)c3cncnn3)CC[C@]2(N)NC1
O 3.20 -0.90 3.42
C 0.34 0.05 3.09
H 1.81 0.99 -2.53
H 0.53 -2.59 -1.37
H 0.57 -3.35 2.89
H -0.73 -0.04 2.89
H 0.18 -1.65 4.37
C 0.51 0.23 0.61
H 1.99 0.51 2.00
C 0.67 -1.27 0.31
C -1.02 0.76 -3.61
N 0.02 -2.09 1.33
C 1.58 0.29 -1.74
H 2.46 -0.36 -1.63
H 0.63 -1.07 -3.10
C 0.89 -2.39 2.46
H -1.46 -0.12 0.98
H -0.29 -2.95 0.91
C 0.10 -1.63 -1.07
H -1.08 1.47 0.81
N -2.87 1.95 -2.56
H -2.06 1.97 -5.81
H -1.29 0.57 -1.59
C -2.61 2.21 -4.91
N 2.35 -1.16 5.49
H -0.98 -1.77 -0.99
N 0.98 0.63 1.93
H 0.80 1.96 -0.61
C 2.24 -1.12 4.14
H 0.44 0.74 3.93
H 3.23 -0.94 5.91
H 1.92 -2.51 2.13
H -5.11 3.91 -3.82
H 2.28 1.30 0.03
C 1.33 1.03 -0.42
N -0.91 0.54 0.45
N -3.92 2.77 -2.62
C -2.22 1.67 -3.68
C 0.40 -0.58 -2.15
H 1.55 -1.31 6.08
H 1.75 -1.47 0.31
C -4.25 3.25 -3.81
N -0.77 0.24 -2.40
O -0.37 0.54 -4.63
N -3.65 3.02 -4.98
C 0.85 -1.33 3.57

**CO/C(C)=N/Cc1ccc(C#N)cc1, C11H12N2O**

Rotational constants (GHz): 2.015, 0.270, 0.239

26
CO/C(C)=N/Cc1ccc(C#N)cc1
H 1.41 -1.13 -0.60
H -2.66 0.54 -2.26
H -0.80 1.45 0.24
C 1.36 0.26 3.22
N 0.89 2.95 5.42
H -0.09 -2.55 -3.77
O -1.27 -0.52 -3.38
C -0.10 1.91 2.21
C 0.47 -0.09 0.99
H 0.01 -1.95 0.07
H -2.52 0.93 -4.00
C 1.25 -0.51 2.07
C 0.39 -0.96 -0.23
H 1.77 -1.46 2.02
C -1.98 0.69 -3.09
H -0.61 2.86 2.28
H -1.28 1.49 -2.84
C -0.51 -0.99 -2.38
H 1.28 -2.09 -2.75
C 0.21 -2.25 -2.77
C -0.20 1.13 1.07
C 0.79 2.30 4.47
N -0.45 -0.39 -1.26
C 0.68 1.48 3.29
H -0.02 -3.05 -2.07
H 1.96 -0.07 4.05

**CO/C(C)=N\Cc1ccc(C#N)cc1, C11H12N2O**

Rotational constants (GHz): 2.775, 0.242, 0.224

26
CO/C(C)=N\Cc1ccc(C#N)cc1
C 1.12 1.60 0.46
C 3.30 2.28 -0.29
C -3.26 -0.63 1.27
C -3.16 -2.97 -0.23
H -3.10 0.33 1.75
C 4.38 3.23 -0.28
H 2.42 -0.67 -1.69
H -3.38 -3.31 0.78
C 3.40 1.13 -1.07
H -0.22 -0.72 -1.40
H -2.89 -3.82 -0.85
C -2.04 -0.96 0.46
H -4.15 -0.56 0.63
H 0.23 1.77 1.05
H 0.48 -1.54 -0.03
N -1.05 -0.18 0.45
H -4.03 -2.48 -0.65
C 0.09 -0.57 -0.36
H 4.28 0.96 -1.66
H -3.46 -1.39 2.02
N 5.25 4.00 -0.27
C 1.20 0.45 -0.31
C 2.35 0.22 -1.08
O -2.02 -2.11 -0.25
C 2.16 2.51 0.48
H 2.09 3.41 1.08

**CS[C@@H]1[C@@H](NC(=O)[C@@H]2CCS[C@H]3CCCC[C@H]3CC2)CO[C@H]1C, C18H31NO2S2**

Rotational constants (GHz): 0.493, 0.088, 0.087

54
CS[C@@H]1[C@@H](NC(=O)[C@@H]2CCS[C@H]3CCCC[C@H]3CC2)CO[C@H]1C
H -1.33 2.64 -3.99
H 1.50 -1.80 4.02
H -2.10 -1.18 0.39
S 1.58 -5.46 1.77
H -3.49 0.97 0.70
H 1.99 -3.53 -0.23
H 1.83 -0.88 1.03
H 3.27 -4.17 3.27
C 2.14 -2.94 0.67
H 0.11 -4.97 -0.08
C -2.43 0.86 0.90
H -2.29 -0.17 -1.00
O -0.27 -2.53 -0.62
H -2.12 1.53 -1.94
C 0.07 -5.61 0.80
C 1.64 -3.66 1.94
C 0.17 0.45 -1.53
C 2.68 -3.28 3.02
H -3.09 3.33 -0.76
H 0.02 4.49 -2.99
H 1.24 0.23 -1.64
H -1.13 6.37 -1.86
H -0.01 -6.65 0.50
H -0.31 4.54 -0.42
H 0.46 2.47 -0.88
S -1.66 2.50 0.96
C -1.06 4.59 -3.10
C -0.30 -0.15 -0.19
H 0.64 -3.31 2.20
C -0.02 1.95 -1.71
H -0.79 -5.34 1.40
H 0.53 2.24 -2.61
C 0.28 -1.56 -0.11
H -2.34 0.53 1.94
C -1.61 5.39 -1.92
H 1.46 -3.41 4.77
H 4.16 -3.64 0.91
C -1.71 3.22 -3.15
H -0.34 -0.09 -2.33
C -1.82 -0.21 -0.02
O 3.54 -2.33 2.40
C 2.09 -2.68 4.27
C 3.60 -2.71 1.03
H 2.88 -2.38 4.95
H -1.24 5.12 -4.03
H -2.79 3.34 -3.31
C -2.00 3.23 -0.66
H -2.68 5.56 -2.06
C -1.38 4.63 -0.61
N 1.49 -1.66 0.50
C -1.49 2.41 -1.86
H 0.14 0.45 0.62
H 4.08 -1.92 0.46
H -1.81 5.18 0.23